Heats of reaction (calculated, isolated molecules, 298.15 K, ±2 kJ/mol):

reaction	reaction enthalpy (kJ/mol)	Gibbs energy of reaction (kJ/mol)
CCC1C2C=CC(O)CC21 → CCC1C2C=CC=CC21 + water, O	9.7	-37.3
CC(Cl)C1C2C=CC=CC21 + hydrogen chloride, Cl → CCC1C2C=CC=CC21 + chlorine, ClCl	133.7	131.2
COc1cc(Cl)c(N)nn1 + hydrogen chloride, Cl → COc1ccc(N)nn1 + chlorine, ClCl	122.2	119.9
Nc1ccc(OCCl)nn1 + hydrogen chloride, Cl → COc1ccc(N)nn1 + chlorine, ClCl	121.9	120.0
CS(=O)C1C=CCC1 → CS(=O)C1C=CC=C1 + hydrogen, [H][H]	107.5	70.5
CS(=O)C1C=CCC1Cl → CS(=O)C1C=CC=C1 + hydrogen chloride, Cl	47.3	1.6
C#CCC=CC + hydrogen chloride, Cl → C#CCCC(C)Cl	-69.9	-23.8
C#CCCC(C)(Cl)Cl + hydrogen chloride, Cl → C#CCCC(C)Cl + chlorine, ClCl	116.4	113.4
C#CCC(Cl)SCF + hydrogen chloride, Cl → C#CCCSCF + chlorine, ClCl	115.1	111.7
C=CCCSCF → C#CCCSCF + hydrogen, [H][H]	167.5	130.7
NCC(N)O + 2 water, O → NC(O)C[N+](=O)[O-] + 3 hydrogen, [H][H]	440.0	426.6
CC[N+](=O)[O-] + NCO → NC(O)C[N+](=O)[O-] + methane, C	-29.1	-16.6